Calculated positions (Å) and forces (meV/Å, ±9), one bond to hydrogen stretched or pressed. Atoms in the order of the SMILES, hydrogens last

molecule	bond	relaxed length (Å)	length (Å)	force on H, away from its neighbour (meV/Å)	energy above the relaxed shape (meV)
C=CCC[C@H](O)c1ccccc1	C8–H22	1.082	0.953	6606	375

**C=CCC[C@H](O)c1ccccc1**

atom x y z Fx Fy Fz
C1 2.362 2.032 0.444 -19 -53 9
C2 2.297 0.958 1.231 4 49 -15
C3 1.933 -0.417 0.763 -1 12 -24
C4 0.761 -1.024 1.530 -8 1 -2
C5 -0.546 -0.265 1.353 -7 -1 -16
O6 -1.495 -0.937 2.178 -2 -8 -14
C7 -0.994 -0.221 -0.088 6 95 -80
C8 -1.423 -1.386 -0.727 226 5469 -3256
C9 -1.809 -1.354 -2.061 17 120 -13
C10 -1.769 -0.159 -2.773 3 1 -22
C11 -1.348 1.006 -2.142 -15 -29 2
C12 -0.966 0.973 -0.804 14 9 16
H13 2.641 3.001 0.831 3 6 8
H14 2.139 1.961 -0.614 11 8 11
H15 2.521 1.065 2.288 -4 -10 -8
H16 1.708 -0.390 -0.305 4 2 3
H17 2.797 -1.075 0.888 4 -7 10
H18 0.984 -1.055 2.599 2 -3 3
H19 0.598 -2.052 1.204 4 -12 8
H20 -0.411 0.764 1.701 1 7 2
H21 -2.353 -0.534 2.027 -1 4 6
H22 -1.457 -2.201 -0.235 -239 -5666 3388
H23 -2.141 -2.261 -2.545 -5 -16 -5
H24 -2.068 -0.136 -3.811 -5 6 -4
H25 -1.323 1.939 -2.687 3 3 -3
H26 -0.636 1.878 -0.311 0 12 0